Geometry of COC(=O)CC(=O)Nc1cccc(C=O)c1, C11H11NO4, computed (gas phase, Å, at the energy minimum)

27
COC(=O)CC(=O)Nc1cccc(C=O)c1 C11H11NO4
C 3.5537 2.9286 2.0671
O 3.4187 1.4985 2.0394
C 2.2128 1.0587 1.6863
O 1.2993 1.7968 1.3927
C 2.1498 -0.4449 1.7497
C 1.2079 -1.1856 0.8046
O 1.4290 -2.3554 0.5558
N 0.1512 -0.4682 0.3448
C -0.8668 -0.8920 -0.5230
C -1.0260 -2.2203 -0.9375
C -2.0700 -2.5511 -1.7937
C -2.9581 -1.5825 -2.2436
C -2.7951 -0.2640 -1.8272
C -3.7346 0.7724 -2.3035
O -3.6699 1.9431 -2.0051
C -1.7552 0.0814 -0.9709
H 2.8471 3.3570 2.7721
H 3.3711 3.3397 1.0787
H 4.5737 3.1134 2.3804
H 3.1419 -0.8631 1.6099
H 1.8417 -0.7031 2.7661
H 0.1490 0.5099 0.6078
H -0.3348 -2.9697 -0.5919
H -2.1834 -3.5783 -2.1085
H -3.7700 -1.8409 -2.9107
H -4.5313 0.4041 -2.9742
H -1.6515 1.1153 -0.6659

Rotational constants (GHz): 0.905, 0.257, 0.203